Electron affinities of radicals (calculated, isolated molecules, 298.15 K, from a machine-learned potential, ±2 kJ/mol)

radical: anion, electron affinity (kJ/mol)
[NH]c1nc(=O)[nH]cc1C(F)F: [NH-]c1nc(=O)[nH]cc1C(F)F, 340.6
NC1=NC(=O)[N]C=C1C(F)F: Nc1nc(=O)[n-]cc1C(F)F, 347.2